**Bonds broken and formed (computed, gas phase, 298.15 K, bond dissociation enthalpies in kcal/mol, ±0.4 kcal/mol)**

COC(=O)C[SiH2]C(F)(F)F + CCl -> C + O=C(C[SiH2]C(F)(F)F)OCCl; broken H-C in COC(=O)C[SiH2]C(F)(F)F 100.0, C-Cl in CCl 83.6; formed H-C in C 104.7, C-Cl in O=C(C[SiH2]C(F)(F)F)OCCl 82.3; ΔH 183.6 - 187.0 = -3.4 kcal/mol

COC[SiH2]C + CCl -> COC + C[SiH2]CCl; broken O-C in COC[SiH2]C 79.1, C-Cl in CCl 83.6; formed O-C in COC 83.5, C-Cl in C[SiH2]CCl 80.8; ΔH 162.7 - 164.3 = -1.6 kcal/mol

CO[SiH2]CC#N + F -> CO[SiH2]CF + C#N; broken C-C in CO[SiH2]CC#N 120.5, F-H in F 136.3; formed C-F in CO[SiH2]CF 104.0, C-H in C#N 126.3; ΔH 256.8 - 230.3 = 26.5 kcal/mol